# Bond dissociation enthalpy by substituent (calculated, isolated molecules, 298.15 K, ±2 kJ/mol)

substituent: molecule; product; bond dissociation enthalpy (kJ/mol)
- ethyl: CCCNS(=O)(=O)CC(C)C; CCC[N]S(=O)(=O)CC(C)C + [H]; 416.0
- mercapto: CC(C)CS(=O)(=O)NCS; CC(C)CS(=O)(=O)[N]CS + [H]; 418.7
- carbamoyl: CC(C)CS(=O)(=O)NCC(N)=O; CC(C)CS(=O)(=O)[N]CC(N)=O + [H]; 421.2
- benzyl: CC(C)CS(=O)(=O)NCCc1ccccc1; CC(C)CS(=O)(=O)[N]CCc1ccccc1 + [H]; 425.0
- dimethylamino: CC(C)CS(=O)(=O)NCN(C)C; CC(C)CS(=O)(=O)[N]CN(C)C + [H]; 425.2
- formyl: CC(C)CS(=O)(=O)NCC=O; CC(C)CS(=O)(=O)[N]CC=O + [H]; 428.7
- carboxy: CC(C)CS(=O)(=O)NCC(=O)O; CC(C)CS(=O)(=O)[N]CC(=O)O + [H]; 433.5
- bromo: CC(C)CS(=O)(=O)NCBr; CC(C)CS(=O)(=O)[N]CBr + [H]; 438.2
- hydroxy: CC(C)CS(=O)(=O)NCO; CC(C)CS(=O)(=O)[N]CO + [H]; 439.3
- fluoro: CC(C)CS(=O)(=O)NCF; CC(C)CS(=O)(=O)[N]CF + [H]; 439.4
- acetoxy: CC(=O)OCNS(=O)(=O)CC(C)C; CC(=O)OC[N]S(=O)(=O)CC(C)C + [H]; 440.1
- acetamido: CC(=O)NCNS(=O)(=O)CC(C)C; CC(=O)NC[N]S(=O)(=O)CC(C)C + [H]; 441.9

- chloro: CSN1CCC(Cl)CC1; CSN1C[CH]C(Cl)CC1 + [H]; 415.9
- isopropyl: CSN1CCC(C(C)C)CC1; CSN1C[CH]C(C(C)C)CC1 + [H]; 419.1
- aminomethyl: CSN1CCC(CN)CC1; CSN1C[CH]C(CN)CC1 + [H]; 420.0
- H: CSN1CCCCC1; CSN1C[CH]CCC1 + [H]; 420.1
- ethyl: CCC1CCN(SC)CC1; CCC1[CH]CN(SC)CC1 + [H]; 420.9
- hydroxymethyl: CSN1CCC(CO)CC1; CSN1C[CH]C(CO)CC1 + [H]; 421.1
- vinyl: C=CC1CCN(SC)CC1; C=CC1[CH]CN(SC)CC1 + [H]; 421.8
- acetyl: CSN1CCC(C(C)=O)CC1; CSN1C[CH]C(C(C)=O)CC1 + [H]; 421.8
- acetamido: CSN1CCC(NC(C)=O)CC1; CSN1C[CH]C(NC(C)=O)CC1 + [H]; 422.2
- carboxy: CSN1CCC(C(=O)O)CC1; CSN1C[CH]C(C(=O)O)CC1 + [H]; 423.3
- hydroxy: CSN1CCC(O)CC1; CSN1C[CH]C(O)CC1 + [H]; 423.4
- acetoxy: CSN1CCC(OC(C)=O)CC1; CSN1C[CH]C(OC(C)=O)CC1 + [H]; 426.9

- cyclopropyl: C=Cc1cc(C2CC2)n[nH]1; C=Cc1[c]c(C2CC2)n[nH]1 + [H]; 503.5
- hydroxymethyl: C=Cc1cc(CO)n[nH]1; C=Cc1[c]c(CO)n[nH]1 + [H]; 505.3
- acetoxy: C=Cc1cc(OC(C)=O)n[nH]1; C=Cc1[c]c(OC(C)=O)n[nH]1 + [H]; 506.2
- mercapto: C=Cc1cc(S)n[nH]1; C=Cc1[c]c(S)n[nH]1 + [H]; 507.0
- acetamido: C=Cc1cc(NC(C)=O)n[nH]1; C=Cc1[c]c(NC(C)=O)n[nH]1 + [H]; 509.2
- methoxy: C=Cc1cc(OC)n[nH]1; C=Cc1[c]c(OC)n[nH]1 + [H]; 509.7
- bromo: C=Cc1cc(Br)n[nH]1; C=Cc1[c]c(Br)n[nH]1 + [H]; 509.8
- formyl: C=Cc1cc(C=O)n[nH]1; C=Cc1[c]c(C=O)n[nH]1 + [H]; 510.9
- fluoro: C=Cc1cc(F)n[nH]1; C=Cc1[c]c(F)n[nH]1 + [H]; 510.9
- carbamoyl: C=Cc1cc(C(N)=O)n[nH]1; C=Cc1[c]c(C(N)=O)n[nH]1 + [H]; 511.9
- carboxy: C=Cc1cc(C(=O)O)n[nH]1; C=Cc1[c]c(C(=O)O)n[nH]1 + [H]; 512.3
- nitro: C=Cc1cc([N+](=O)[O-])n[nH]1; C=Cc1[c]c([N+](=O)[O-])n[nH]1 + [H]; 514.2